# Reaction enthalpies from bond strengths (calculated, gas phase, 298.15 K, bond dissociation enthalpies in kJ/mol, ±1.9 kJ/mol)

COC(=O)CCS(C)=O + CCl -> CCCS(C)=O + COC(=O)Cl; broken C-C in COC(=O)CCS(C)=O 387, C-Cl in CCl 350; formed C-C in CCCS(C)=O 369, C-Cl in COC(=O)Cl 360; ΔH 737 - 729 = 8 kJ/mol

COCCBr + O -> OCOCCBr + [H][H]; broken C-H in COCCBr 405, O-H in O 496; formed C-O in OCOCCBr 410, H-H in [H][H] 435; ΔH 901 - 845 = 56 kJ/mol

COCCC#N + OO -> O + N#CCCOCO; broken H-C in COCCC#N 406, O-O in OO 210; formed H-O in O 496, C-O in N#CCCOCO 411; ΔH 616 - 907 = -291 kJ/mol

COCCC(N)=O + [H][H] -> CO + CCC(N)=O; broken O-C in COCCC(N)=O 366, H-H in [H][H] 435; formed O-H in CO 438, C-H in CCC(N)=O 425; ΔH 801 - 863 = -62 kJ/mol